Conformers (calculated, gas phase, atoms numbered as in the SMILES, hydrogens last, machine-learned potential, ±0.1 kcal/mol)

OB(O)N(c1cn(C(F)(F)F)nn1)C(F)F

| conformer | shape | energy above the lowest (kcal/mol) |
| --- | --- | --- |
| 1 | H17-O1-B2-O3 -1°; O1-B2-O3-H18 179°; O1-B2-N4-C5 180°; B2-N4-C5-C6 -178°; C6-N7-C8-F9 -97°; hydrogen bond O3-H···N13 1.88 Å | 0.00 |
| 2 | H17-O1-B2-O3 176°; O1-B2-O3-H18 0°; O1-B2-N4-C5 -179°; B2-N4-C5-C6 -10°; C6-N7-C8-F9 -142° | 5.12 |
| 3 | H17-O1-B2-O3 2°; O1-B2-O3-H18 -176°; O1-B2-N4-C5 3°; B2-N4-C5-C6 -8°; C6-N7-C8-F9 136° | 5.14 |
| 4 | H17-O1-B2-O3 177°; O1-B2-O3-H18 -2°; O1-B2-N4-C5 -16°; B2-N4-C5-C6 -150°; C6-N7-C8-F9 -99°; hydrogen bond O1-H···N13 1.92 Å | 6.45 |
| 5 | H17-O1-B2-O3 2°; O1-B2-O3-H18 6°; O1-B2-N4-C5 -172°; B2-N4-C5-C6 -120°; C6-N7-C8-F9 -103° | 9.05 |

CC(=O)CC(C)(C)N(C)C

| conformer | shape | energy above the lowest (kcal/mol) |
| --- | --- | --- |
| 1 | C1-C2-C4-C5 94°; C2-C4-C5-C6 59°; C4-C5-N8-C9 165° | 0.00 |
| 2 | C1-C2-C4-C5 -104°; C2-C4-C5-C6 -66°; C4-C5-N8-C9 61° | 1.03 |
| 3 | C1-C2-C4-C5 -110°; C2-C4-C5-C6 -71°; C4-C5-N8-C9 65° | 1.38 |
| 4 | C1-C2-C4-C5 91°; C2-C4-C5-C6 -61°; C4-C5-N8-C9 -67° | 2.06 |

COc1ccc([C@H]2C=CCC[C@@H]2Cl)cc1

| conformer | shape | energy above the lowest (kcal/mol) |
| --- | --- | --- |
| 1 | C1-O2-C3-C4 -1°; C5-C6-C7-C8 -29° | 0.00 |
| 2 | C1-O2-C3-C4 179°; C5-C6-C7-C8 -50° | 0.03 |
| 3 | C1-O2-C3-C4 -180°; C5-C6-C7-C8 -29° | 0.10 |
| 4 | C1-O2-C3-C4 -2°; C5-C6-C7-C8 -49° | 0.19 |

C=CCC[C@H](C=C)Oc1ccccc1

| conformer | shape | energy above the lowest (kcal/mol) |
| --- | --- | --- |
| 1 | C1-C2-C3-C4 -110°; C2-C3-C4-C5 62°; C3-C4-C5-C6 -178°; C4-C5-C6-C7 -117°; C4-C5-O8-C9 -151° | 0.00 |
| 2 | C1-C2-C3-C4 118°; C2-C3-C4-C5 177°; C3-C4-C5-C6 -178°; C4-C5-C6-C7 106°; C4-C5-O8-C9 -162° | 1.29 |
| 3 | C1-C2-C3-C4 -120°; C2-C3-C4-C5 180°; C3-C4-C5-C6 63°; C4-C5-C6-C7 -116°; C4-C5-O8-C9 -155° | 1.35 |
| 4 | C1-C2-C3-C4 119°; C2-C3-C4-C5 179°; C3-C4-C5-C6 -68°; C4-C5-C6-C7 106°; C4-C5-O8-C9 -165° | 1.68 |
| 5 | C1-C2-C3-C4 -116°; C2-C3-C4-C5 -177°; C3-C4-C5-C6 64°; C4-C5-C6-C7 -124°; C4-C5-O8-C9 -77° | 2.17 |